**Conformers, computed (gas phase, atoms numbered as in the SMILES, hydrogens last, machine-learned potential, ±0.1 kcal/mol)**

O=C(Nc1ccccc1)NC1(C(F)(F)F)CC1

| conformer | shape | energy above the lowest (kcal/mol) |
| --- | --- | --- |
| 1 | O1-C2-N3-C4 1°; C2-N3-C4-C5 -10°; O1-C2-N10-C11 172°; C2-N10-C11-C12 92°; N10-C11-C12-F13 57° | 0.00 |
| 2 | O1-C2-N3-C4 -2°; C2-N3-C4-C5 175°; O1-C2-N10-C11 166°; C2-N10-C11-C12 96°; N10-C11-C12-F13 178° | 0.01 |
| 3 | O1-C2-N3-C4 1°; C2-N3-C4-C5 175°; O1-C2-N10-C11 14°; C2-N10-C11-C12 86°; N10-C11-C12-F13 60° | 1.19 |

Fc1ccc(/C=C(/c2ccncc2)C2CC2)cc1

| conformer | shape | energy above the lowest (kcal/mol) |
| --- | --- | --- |
| 1 | C4-C5-C6-C7 31°; C6-C7-C8-C9 151°; C6-C7-C14-C15 124° | 0.00 |
| 2 | C4-C5-C6-C7 35°; C6-C7-C8-C9 54°; C6-C7-C14-C15 -110° | 0.55 |

O=C(Cc1cncc2ncnnc12)[C@@H]1CNCN1

| conformer | shape | energy above the lowest (kcal/mol) |
| --- | --- | --- |
| 1 | O1-C2-C3-C4 -18°; C2-C3-C4-C5 111°; O1-C2-C14-C15 96°; hydrogen bond N18-H···O1 2.16 Å | 0.00 |
| 2 | O1-C2-C3-C4 102°; C2-C3-C4-C5 -81°; O1-C2-C14-C15 99°; hydrogen bond N18-H···O1 2.17 Å | 1.98 |
| 3 | O1-C2-C3-C4 -108°; C2-C3-C4-C5 87°; O1-C2-C14-C15 90°; hydrogen bond N18-H···O1 2.17 Å | 2.17 |
| 4 | O1-C2-C3-C4 -20°; C2-C3-C4-C5 112°; O1-C2-C14-C15 108° | 2.19 |
| 5 | O1-C2-C3-C4 -28°; C2-C3-C4-C5 115°; O1-C2-C14-C15 -21° | 2.68 |

CC/C(=C/S(C)(=O)=O)C1CC1

| conformer | shape | energy above the lowest (kcal/mol) |
| --- | --- | --- |
| 1 | C1-C2-C3-C4 -8°; C3-C4-S5-C6 -71°; C2-C3-C9-C10 14° | 0.00 |
| 2 | C1-C2-C3-C4 -93°; C3-C4-S5-C6 72°; C2-C3-C9-C10 58° | 0.04 |
| 3 | C1-C2-C3-C4 108°; C3-C4-S5-C6 -90°; C2-C3-C9-C10 -5° | 2.25 |
| 4 | C1-C2-C3-C4 121°; C3-C4-S5-C6 155°; C2-C3-C9-C10 -118° | 2.73 |

CC/C(=C\S(C)(=O)=O)C1CC1

| conformer | shape | energy above the lowest (kcal/mol) |
| --- | --- | --- |
| 1 | C1-C2-C3-C4 101°; C3-C4-S5-C6 85°; C2-C3-C9-C10 97° | 0.00 |
| 2 | C1-C2-C3-C4 96°; C3-C4-S5-C6 84°; C2-C3-C9-C10 -169° | 0.22 |
| 3 | C1-C2-C3-C4 98°; C3-C4-S5-C6 81°; C2-C3-C9-C10 178° | 0.24 |
| 4 | C1-C2-C3-C4 -109°; C3-C4-S5-C6 77°; C2-C3-C9-C10 89° | 0.90 |
| 5 | C1-C2-C3-C4 -98°; C3-C4-S5-C6 164°; C2-C3-C9-C10 167° | 1.36 |

O[C@@H](c1ccc2cncnc2c1)C1CCCCC1

| conformer | shape | energy above the lowest (kcal/mol) |
| --- | --- | --- |
| 1 | H19-O1-C2-C3 58°; O1-C2-C3-C4 52°; O1-C2-C13-C14 58°; C2 on C13 equatorial | 0.00 |
| 2 | H19-O1-C2-C3 60°; O1-C2-C3-C4 -162°; O1-C2-C13-C14 -59°; C2 on C13 equatorial | 0.65 |
| 3 | H19-O1-C2-C3 61°; O1-C2-C3-C4 37°; O1-C2-C13-C14 173°; C2 on C13 equatorial | 0.71 |
| 4 | H19-O1-C2-C3 51°; O1-C2-C3-C4 -140°; O1-C2-C13-C14 -178°; C2 on C13 equatorial | 0.72 |
| 5 | H19-O1-C2-C3 -179°; O1-C2-C3-C4 35°; O1-C2-C13-C14 -61°; C2 on C13 equatorial | 1.37 |